Electron affinities of radicals, computed (isolated molecules, 298.15 K, ±0.5 kcal/mol)

{"radical": "O=C([CH]Br)NCCO", "anion": "O=C([CH-]Br)NCCO", "electron_affinity_kcal_per_mol": 51.9}
{"radical": "O=C(CBr)[N]CCO", "anion": "O=C(CBr)[N-]CCO", "electron_affinity_kcal_per_mol": 78.9}
{"radical": "[O]CCNC(=O)CBr", "anion": "O=C(CBr)NCC[O-]", "electron_affinity_kcal_per_mol": 60.7}
{"radical": "O=C([CH]Br)NCF", "anion": "O=C([CH-]Br)NCF", "electron_affinity_kcal_per_mol": 49.8}
{"radical": "O=C(CBr)[N]CF", "anion": "O=C(CBr)[N-]CF", "electron_affinity_kcal_per_mol": 77.6}
{"radical": "O=C([CH]Br)NCO", "anion": "O=C([CH-]Br)NCO", "electron_affinity_kcal_per_mol": 49.8}
{"radical": "O=C(CBr)[N]CO", "anion": "O=C(CBr)[N-]CO", "electron_affinity_kcal_per_mol": 78.1}
{"radical": "[O]CNC(=O)CBr", "anion": "O=C(CBr)NC[O-]", "electron_affinity_kcal_per_mol": 63.2}
{"radical": "O=C([CH]CO)NCCO", "anion": "O=C([CH-]CO)NCCO", "electron_affinity_kcal_per_mol": 50.7}
{"radical": "[O]CCC(=O)NCCO", "anion": "O=C(CC[O-])NCCO", "electron_affinity_kcal_per_mol": 70.3}
{"radical": "O=C(CCO)[N]CCO", "anion": "O=C(CCO)[N-]CCO", "electron_affinity_kcal_per_mol": 78.2}
{"radical": "[O]CCNC(=O)CCO", "anion": "O=C(CCO)NCC[O-]", "electron_affinity_kcal_per_mol": 63.1}
{"radical": "O=C([CH]CO)NCF", "anion": "O=C([CH-]CO)NCF", "electron_affinity_kcal_per_mol": 49.1}
{"radical": "O=C(CCO)[N]CF", "anion": "O=C(CCO)[N-]CF", "electron_affinity_kcal_per_mol": 80.2}
{"radical": "O=C([CH]CO)NCO", "anion": "O=C([CH-]CO)NCO", "electron_affinity_kcal_per_mol": 51.4}
{"radical": "O=C(CCO)[N]CO", "anion": "O=C(CCO)[N-]CO", "electron_affinity_kcal_per_mol": 78.9}
{"radical": "[O]CNC(=O)CCO", "anion": "O=C(CCO)NC[O-]", "electron_affinity_kcal_per_mol": 72.2}
{"radical": "O=C([CH]CO)NCS", "anion": "O=C([CH-]CO)NCS", "electron_affinity_kcal_per_mol": 48.6}
{"radical": "O=C(CCO)[N]CS", "anion": "O=C(CCO)[N-]CS", "electron_affinity_kcal_per_mol": 79.2}
{"radical": "O=C(CCO)NC[S]", "anion": "O=C(CCO)NC[S-]", "electron_affinity_kcal_per_mol": 63.2}
{"radical": "O=C([CH]Cl)NCBr", "anion": "O=C([CH-]Cl)NCBr", "electron_affinity_kcal_per_mol": 53.5}
{"radical": "O=C([CH]Cl)NCCO", "anion": "O=C([CH-]Cl)NCCO", "electron_affinity_kcal_per_mol": 49.8}
{"radical": "O=C(CCl)[N]CCO", "anion": "O=C(CCl)[N-]CCO", "electron_affinity_kcal_per_mol": 78.2}
{"radical": "[O]CCNC(=O)CCl", "anion": "O=C(CCl)NCC[O-]", "electron_affinity_kcal_per_mol": 59.3}
{"radical": "O=C([CH]Cl)NCF", "anion": "O=C([CH-]Cl)NCF", "electron_affinity_kcal_per_mol": 47.5}
{"radical": "O=C(CCl)[N]CF", "anion": "O=C(CCl)[N-]CF", "electron_affinity_kcal_per_mol": 77.4}
{"radical": "O=C([CH]Cl)NCO", "anion": "O=C([CH-]Cl)NCO", "electron_affinity_kcal_per_mol": 47.6}
{"radical": "O=C(CCl)[N]CO", "anion": "O=C(CCl)[N-]CO", "electron_affinity_kcal_per_mol": 78.6}
{"radical": "[O]CNC(=O)CCl", "anion": "O=C(CCl)NC[O-]", "electron_affinity_kcal_per_mol": 62.3}
{"radical": "O=C([CH]Cl)NCS", "anion": "O=C([CH-]Cl)NCS", "electron_affinity_kcal_per_mol": 47.2}
{"radical": "O=C(CCl)[N]CS", "anion": "O=C(CCl)[N-]CS", "electron_affinity_kcal_per_mol": 77.8}
{"radical": "O=C(CCl)NC[S]", "anion": "O=C(CCl)NC[S-]", "electron_affinity_kcal_per_mol": 60.8}